# Conformers, calculated (gas phase, atoms numbered as in the SMILES, hydrogens last, ±0.4 kJ/mol)

## CC/C=C\C=C\c1ccc(F)cc1

conformer,shape,energy above the lowest (kJ/mol)
1,C1-C2-C3-C4 -114°; C3-C4-C5-C6 -180°; C5-C6-C7-C8 5°,0.0
2,C1-C2-C3-C4 112°; C3-C4-C5-C6 -180°; C5-C6-C7-C8 4°,0.0
3,C1-C2-C3-C4 -119°; C3-C4-C5-C6 -180°; C5-C6-C7-C8 6°,0.0
4,C1-C2-C3-C4 1°; C3-C4-C5-C6 179°; C5-C6-C7-C8 -176°,12.5
5,C1-C2-C3-C4 106°; C3-C4-C5-C6 -38°; C5-C6-C7-C8 -15°,13.2

## CC(=O)[C@@H](N)Cc1ccc(C(F)(F)F)cc1

conformer,shape,energy above the lowest (kJ/mol)
1,C1-C2-C4-N5 135°; C2-C4-N5-H21 -68°; C2-C4-C6-C7 57°; C4-C6-C7-C8 80°; C9-C10-C11-F12 154°,0.0
2,C1-C2-C4-N5 128°; C2-C4-N5-H21 52°; C2-C4-C6-C7 60°; C4-C6-C7-C8 81°; C9-C10-C11-F12 32°,1.7
3,C1-C2-C4-N5 -169°; C2-C4-N5-H21 -149°; C2-C4-C6-C7 177°; C4-C6-C7-C8 -88°; C9-C10-C11-F12 -152°,1.9
4,C1-C2-C4-N5 169°; C2-C4-N5-H21 -64°; C2-C4-C6-C7 -67°; C4-C6-C7-C8 90°; C9-C10-C11-F12 24°,2.6
5,C1-C2-C4-N5 24°; C2-C4-N5-H21 78°; C2-C4-C6-C7 -73°; C4-C6-C7-C8 -91°; C9-C10-C11-F12 165°,3.0

## CC(=O)Nc1cc(C2CC2)[nH]n1

conformer,shape,energy above the lowest (kJ/mol)
1,C1-C2-N4-C5 179°; C2-N4-C5-C6 0°; C6-C7-C8-C9 -33°,0.0
2,C1-C2-N4-C5 179°; C2-N4-C5-C6 0°; C6-C7-C8-C9 -125°,1.3
3,C1-C2-N4-C5 0°; C2-N4-C5-C6 0°; C6-C7-C8-C9 34°,14.0
4,C1-C2-N4-C5 -1°; C2-N4-C5-C6 179°; C6-C7-C8-C9 45°,14.3
5,C1-C2-N4-C5 0°; C2-N4-C5-C6 2°; C6-C7-C8-C9 55°,14.4

## NC(=O)[C@@H]1C(=O)NC(=O)[C@@H]1O

conformer,shape,energy above the lowest (kJ/mol)
1,H12-N1-C2-O3 -171°; N1-C2-C4-C5 -35°; C8-C10-O11-H17 -169°; hydrogen bond N1-H···O6 2.03 Å; hydrogen bond O11-H···O3 1.96 Å,0.0
2,H12-N1-C2-O3 -8°; N1-C2-C4-C5 -68°; C8-C10-O11-H17 -75°; hydrogen bond O11-H···O3 1.88 Å,5.6
3,H12-N1-C2-O3 4°; N1-C2-C4-C5 -7°; C8-C10-O11-H17 69°; hydrogen bond N1-H···O6 2.05 Å,16.0